Conformers (computed, isolated molecules, atoms numbered as in the SMILES, hydrogens last, machine-learned potential, ±0.1 kcal/mol)

**C#C[C@@]1(OC)c2nnn(C(C)=O)c2[C@](O)(C(C)=O)[C@@H]1OC(F)(F)F**

| conformer | shape | ΔE (kcal/mol) |
| --- | --- | --- |
| 1 | C2-C3-O4-C5 59°; N8-N9-C10-C11 12°; C13-C14-O15-H32 -128°; C13-C14-C16-C17 -44°; C14-C19-O20-C21 141°; hydrogen bond O15-H···O18 1.93 Å | 0.00 |
| 2 | C2-C3-O4-C5 -34°; N8-N9-C10-C11 13°; C13-C14-O15-H32 -132°; C13-C14-C16-C17 -41°; C14-C19-O20-C21 113°; hydrogen bond O15-H···O18 1.94 Å | 1.42 |
| 3 | C2-C3-O4-C5 65°; N8-N9-C10-C11 -7°; C13-C14-O15-H32 -52°; C13-C14-C16-C17 -175°; C14-C19-O20-C21 114°; hydrogen bond O15-H···O12 2.05 Å | 1.63 |
| 4 | C2-C3-O4-C5 63°; N8-N9-C10-C11 -5°; C13-C14-O15-H32 -57°; C13-C14-C16-C17 161°; C14-C19-O20-C21 145°; hydrogen bond O15-H···O12 2.11 Å | 2.07 |
| 5 | C2-C3-O4-C5 -33°; N8-N9-C10-C11 -6°; C13-C14-O15-H32 -57°; C13-C14-C16-C17 162°; C14-C19-O20-C21 118°; hydrogen bond O15-H···O12 2.11 Å | 3.94 |

**C#C[C@@]1(OC)c2nnn(C(C)=O)c2[C@](O)(C(C)=O)[C@H]1OC(F)(F)F**

| conformer | shape | ΔE (kcal/mol) |
| --- | --- | --- |
| 1 | C2-C3-O4-C5 57°; N8-N9-C10-C11 8°; C13-C14-O15-H32 -142°; C13-C14-C16-C17 -42°; C14-C19-O20-C21 -118°; hydrogen bond O15-H···O18 1.96 Å | 0.00 |
| 2 | C2-C3-O4-C5 59°; N8-N9-C10-C11 -1°; C13-C14-O15-H32 127°; C13-C14-C16-C17 128°; C14-C19-O20-C21 -106°; hydrogen bond O15-H···O20 2.09 Å | 0.22 |
| 3 | C2-C3-O4-C5 58°; N8-N9-C10-C11 -12°; C13-C14-O15-H32 -63°; C13-C14-C16-C17 134°; C14-C19-O20-C21 -105° | 1.71 |
| 4 | C2-C3-O4-C5 -55°; N8-N9-C10-C11 0°; C13-C14-O15-H32 65°; C13-C14-C16-C17 123°; C14-C19-O20-C21 -93° | 1.79 |
| 5 | C2-C3-O4-C5 161°; N8-N9-C10-C11 1°; C13-C14-O15-H32 113°; C13-C14-C16-C17 127°; C14-C19-O20-C21 -104°; hydrogen bond O15-H···O20 2.11 Å | 2.46 |

**NC[C@@H](CO)C[N+](=O)[O-]**

| conformer | shape | ΔE (kcal/mol) |
| --- | --- | --- |
| 1 | H10-N1-C2-C3 -82°; N1-C2-C3-C4 -63°; C2-C3-C4-O5 69°; C3-C4-O5-H17 -46°; C2-C3-C6-N7 52°; hydrogen bond O5-H···N1 1.99 Å | 0.00 |
| 2 | H10-N1-C2-C3 180°; N1-C2-C3-C4 -72°; C2-C3-C4-O5 70°; C3-C4-O5-H17 81°; C2-C3-C6-N7 -178°; hydrogen bond N1-H···O5 2.28 Å; hydrogen bond O5-H···O8 2.24 Å | 2.07 |
| 3 | H10-N1-C2-C3 -73°; N1-C2-C3-C4 -179°; C2-C3-C4-O5 68°; C3-C4-O5-H17 83°; C2-C3-C6-N7 -175°; hydrogen bond O5-H···O9 2.23 Å | 2.22 |
| 4 | H10-N1-C2-C3 -170°; N1-C2-C3-C4 62°; C2-C3-C4-O5 -69°; C3-C4-O5-H17 47°; C2-C3-C6-N7 58°; hydrogen bond O5-H···N1 1.97 Å | 2.30 |
| 5 | H10-N1-C2-C3 -170°; N1-C2-C3-C4 60°; C2-C3-C4-O5 -69°; C3-C4-O5-H17 50°; C2-C3-C6-N7 172°; hydrogen bond O5-H···N1 1.98 Å | 3.14 |